Calculated bonds broken and formed (isolated molecules, 298.15 K, bond dissociation enthalpies in kcal/mol, ±0.5 kcal/mol)

COC1CCCC(N)N1 + hydrogen bromide (Br) -> bromomethane (CBr) + NC1CCCC(O)N1: ΔH -4.5 kcal/mol
  broken: C-O in COC1CCCC(N)N1 84.3, Br-H in hydrogen bromide (Br) 87.2
  formed: C-Br in bromomethane (CBr) 70.2, O-H in NC1CCCC(O)N1 105.8

COC(=O)CPCO + hydrogen sulfide (S) -> methanethiol (CS) + O=C(O)CPCO: ΔH -4.9 kcal/mol
  broken: C-O in COC(=O)CPCO 88.6, S-H in hydrogen sulfide (S) 90.9
  formed: C-S in methanethiol (CS) 74.4, O-H in O=C(O)CPCO 110.0

CNC1CCCCCC1 + hydrogen ([H][H]) -> C1CCCCCC1 + methylamine (CN): ΔH -11.4 kcal/mol
  broken: C-N in CNC1CCCCCC1 79.9, H-H in hydrogen ([H][H]) 104.1
  formed: C-H in C1CCCCCC1 95.9, N-H in methylamine (CN) 99.5